**Calculated bond dissociation enthalpies (isolated molecules, 298.15 K, machine-learned potential, ±0.02 eV)**

C=C(Cl)COC=CC1CCC1

bond: radicals formed | bond dissociation enthalpy (eV)
- C-Cl: C=[C]COC=CC1CCC1 + chlorine atom ([Cl]) | 4.144
- C-C: C=[C]Cl + [CH2]OC=CC1CCC1 | 4.249
- C-O: [CH2]C(=C)Cl + [O]C=CC1CCC1 | 2.079
- C-O: C=C(Cl)C[O] + [CH]=CC1CCC1 | 4.341
- C-C: [CH]=COCC(=C)Cl + [CH]1CCC1 | 4.472
- C-H: [CH]=C(Cl)COC=CC1CCC1 + hydrogen atom ([H]) | 4.919
- C-H: C=C(Cl)[CH]OC=CC1CCC1 + hydrogen atom ([H]) | 3.671
- C-H: C=C(Cl)CO[C]=CC1CCC1 + hydrogen atom ([H]) | 4.758
- C-H: C=C(Cl)COC=[C]C1CCC1 + hydrogen atom ([H]) | 4.756
- C-H: C=C(Cl)COC=C[C]1CCC1 + hydrogen atom ([H]) | 3.666
- C-H: C=C(Cl)COC=CC1[CH]CC1 + hydrogen atom ([H]) | 4.365
- C-H: C=C(Cl)COC=CC1C[CH]C1 + hydrogen atom ([H]) | 4.361

C=C(Cl)COC=COc1ccccc1

- C-Cl: C=[C]COC=COc1ccccc1 + chlorine atom ([Cl]) | 4.128
- C-C: C=[C]Cl + [CH2]OC=COc1ccccc1 | 4.297
- C-O: [CH2]C(=C)Cl + [O]C=COc1ccccc1 | 1.875
- C-O: C=C(Cl)C[O] + [CH]=COc1ccccc1 | 4.322
- C-O: [CH]=COCC(=C)Cl + phenoxy radical ([O]c1ccccc1) | 3.353
- C-O: C=C(Cl)COC=C[O] + phenyl radical ([c]1ccccc1) | 3.080
- C-H: [CH]=C(Cl)COC=COc1ccccc1 + hydrogen atom ([H]) | 4.900
- C-H: C=C(Cl)[CH]OC=COc1ccccc1 + hydrogen atom ([H]) | 3.696
- C-H: C=C(Cl)CO[C]=COc1ccccc1 + hydrogen atom ([H]) | 4.839
- C-H: C=C(Cl)COC=[C]Oc1ccccc1 + hydrogen atom ([H]) | 4.729
- C-H: C=C(Cl)COC=COc1[c]cccc1 + hydrogen atom ([H]) | 4.965
- C-H: C=C(Cl)COC=COc1c[c]ccc1 + hydrogen atom ([H]) | 4.890
- C-H: C=C(Cl)COC=COc1cc[c]cc1 + hydrogen atom ([H]) | 4.927

C=C(Cl)COC=Cc1ccc(C#N)cc1

- C-Cl: C=[C]COC=Cc1ccc(C#N)cc1 + chlorine atom ([Cl]) | 4.094
- C-C: C=[C]Cl + [CH2]OC=Cc1ccc(C#N)cc1 | 4.248
- C-O: [CH2]C(=C)Cl + N#Cc1ccc(C=C[O])cc1 | 1.928
- C-O: C=C(Cl)C[O] + [CH]=Cc1ccc(C#N)cc1 | 4.361
- C-C: [CH]=COCC(=C)Cl + N#Cc1cc[c]cc1 | 5.141
- C-C: C=C(Cl)COC=Cc1cc[c]cc1 + [C]#N | 5.839
- C-H: [CH]=C(Cl)COC=Cc1ccc(C#N)cc1 + hydrogen atom ([H]) | 4.940
- C-H: C=C(Cl)[CH]OC=Cc1ccc(C#N)cc1 + hydrogen atom ([H]) | 3.736
- C-H: C=C(Cl)CO[C]=Cc1ccc(C#N)cc1 + hydrogen atom ([H]) | 4.747
- C-H: C=C(Cl)COC=[C]c1ccc(C#N)cc1 + hydrogen atom ([H]) | 4.540
- C-H: C=C(Cl)COC=Cc1[c]cc(C#N)cc1 + hydrogen atom ([H]) | 4.900
- C-H: C=C(Cl)COC=Cc1c[c]c(C#N)cc1 + hydrogen atom ([H]) | 4.952

C=C(Cl)COC=Cc1ccc(C)cc1

- C-Cl: C=[C]COC=Cc1ccc(C)cc1 + chlorine atom ([Cl]) | 4.125
- C-C: C=[C]Cl + [CH2]OC=Cc1ccc(C)cc1 | 4.245
- C-O: [CH2]C(=C)Cl + Cc1ccc(C=C[O])cc1 | 1.845
- C-O: C=C(Cl)C[O] + [CH]=Cc1ccc(C)cc1 | 4.334
- C-C: [CH]=COCC(=C)Cl + Cc1cc[c]cc1 | 5.103
- C-C: C=C(Cl)COC=Cc1cc[c]cc1 + methyl radical ([CH3]) | 4.485
- C-H: [CH]=C(Cl)COC=Cc1ccc(C)cc1 + hydrogen atom ([H]) | 4.923
- C-H: C=C(Cl)[CH]OC=Cc1ccc(C)cc1 + hydrogen atom ([H]) | 3.672
- C-H: C=C(Cl)CO[C]=Cc1ccc(C)cc1 + hydrogen atom ([H]) | 4.731
- C-H: C=C(Cl)COC=[C]c1ccc(C)cc1 + hydrogen atom ([H]) | 4.534
- C-H: C=C(Cl)COC=Cc1[c]cc(C)cc1 + hydrogen atom ([H]) | 4.861
- C-H: C=C(Cl)COC=Cc1c[c]c(C)cc1 + hydrogen atom ([H]) | 4.870
- C-H: [CH2]c1ccc(C=COCC(=C)Cl)cc1 + hydrogen atom ([H]) | 3.815

C=C(F)COC=CCC(C)=O

- C-F: C=[C]COC=CCC(C)=O + fluorine atom ([F]) | 5.373
- C-C: C=[C]F + [CH2]OC=CCC(C)=O | 4.394
- C-O: [CH2]C(=C)F + CC(=O)CC=C[O] | 2.022
- C-O: C=C(F)C[O] + [CH]=CCC(C)=O | 4.347
- C-C: [CH]=COCC(=C)F + [CH2]C(C)=O | 4.171
- C-C: [CH2]C=COCC(=C)F + acetyl radical (C[C]=O) | 2.933
- C-C: C=C(F)COC=CC[C]=O + methyl radical ([CH3]) | 3.664
- C-H: [CH]=C(F)COC=CCC(C)=O + hydrogen atom ([H]) | 5.009
- C-H: C=C(F)[CH]OC=CCC(C)=O + hydrogen atom ([H]) | 3.677
- C-H: C=C(F)CO[C]=CCC(C)=O + hydrogen atom ([H]) | 4.737
- C-H: C=C(F)COC=[C]CC(C)=O + hydrogen atom ([H]) | 4.796
- C-H: C=C(F)COC=C[CH]C(C)=O + hydrogen atom ([H]) | 3.420
- C-H: [CH2]C(=O)CC=COCC(=C)F + hydrogen atom ([H]) | 4.169

C=C(F)COC=COC

- C-F: C=[C]COC=COC + fluorine atom ([F]) | 5.399
- C-C: C=[C]F + [CH2]OC=COC | 4.382
- C-O: [CH2]C(=C)F + COC=C[O] | 1.701
- C-O: C=C(F)C[O] + [CH]=COC | 4.124
- C-O: [CH]=COCC(=C)F + methoxy radical (C[O]) | 4.161
- C-O: C=C(F)COC=C[O] + methyl radical ([CH3]) | 2.301
- C-H: [CH]=C(F)COC=COC + hydrogen atom ([H]) | 4.991
- C-H: C=C(F)[CH]OC=COC + hydrogen atom ([H]) | 3.664
- C-H: C=C(F)CO[C]=COC + hydrogen atom ([H]) | 4.676
- C-H: C=C(F)COC=[C]OC + hydrogen atom ([H]) | 4.690
- C-H: [CH2]OC=COCC(=C)F + hydrogen atom ([H]) | 4.231

C=C(N)COC=CO

- C-N: C=[C]COC=CO + amino radical ([NH2]) | 4.476
- C-C: C=[C]N + [CH2]OC=CO | 4.218
- C-O: [CH2]C(=C)N + [O]C=CO | 1.761
- C-O: C=C(N)C[O] + [CH]=CO | 4.311
- C-O: [CH]=COCC(=C)N + hydroxyl radical ([OH]) | 4.716
- C-H: [CH]=C(N)COC=CO + hydrogen atom ([H]) | 4.962
- N-H: C=C([NH])COC=CO + hydrogen atom ([H]) | 3.935
- C-H: C=C(N)[CH]OC=CO + hydrogen atom ([H]) | 3.728
- C-H: C=C(N)CO[C]=CO + hydrogen atom ([H]) | 4.850
- C-H: C=C(N)COC=[C]O + hydrogen atom ([H]) | 4.865
- O-H: C=C(N)COC=C[O] + hydrogen atom ([H]) | 3.407

C=C(O)COC=CP(C)C

- C-O: C=[C]COC=CP(C)C + hydroxyl radical ([OH]) | 4.802
- C-C: C=[C]O + [CH2]OC=CP(C)C | 4.317
- C-O: [CH2]C(=C)O + CP(C)C=C[O] | 2.062
- C-O: C=C(O)C[O] + [CH]=CP(C)C | 4.327
- C-P: [CH]=COCC(=C)O + C[P]C | 3.791
- C-P: C=C(O)COC=C[P]C + methyl radical ([CH3]) | 3.073
- C-H: [CH]=C(O)COC=CP(C)C + hydrogen atom ([H]) | 4.993
- O-H: C=C([O])COC=CP(C)C + hydrogen atom ([H]) | 3.662
- C-H: C=C(O)[CH]OC=CP(C)C + hydrogen atom ([H]) | 3.708
- C-H: C=C(O)CO[C]=CP(C)C + hydrogen atom ([H]) | 4.649
- C-H: C=C(O)COC=[C]P(C)C + hydrogen atom ([H]) | 4.420
- C-H: [CH2]P(C)C=COCC(=C)O + hydrogen atom ([H]) | 4.236